Conformers, calculated (gas phase, atoms numbered as in the SMILES, hydrogens last, ±0.4 kJ/mol)

**O=C(Cc1ccc(Cl)cc1)O/N=C\CCl**

| conformer | shape | ΔE (kJ/mol) |
| --- | --- | --- |
| 1 | O1-C2-C3-C4 98°; C2-C3-C4-C5 116°; O1-C2-O11-N12 178°; C2-O11-N12-C13 177°; N12-C13-C14-Cl15 179° | 0.0 |
| 2 | O1-C2-C3-C4 -133°; C2-C3-C4-C5 91°; O1-C2-O11-N12 -6°; C2-O11-N12-C13 165°; N12-C13-C14-Cl15 86° | 2.0 |
| 3 | O1-C2-C3-C4 -132°; C2-C3-C4-C5 -89°; O1-C2-O11-N12 -5°; C2-O11-N12-C13 163°; N12-C13-C14-Cl15 86° | 2.1 |

**C=C[C@@H](OC/C=C/CC(C)=O)C(=O)O**

| conformer | shape | ΔE (kJ/mol) |
| --- | --- | --- |
| 1 | C1-C2-C3-O4 -1°; C2-C3-O4-C5 -165°; C3-O4-C5-C6 -76°; O4-C5-C6-C7 113°; C6-C7-C8-C9 96°; hydrogen bond O14-H···O11 2.03 Å | 0.0 |
| 2 | C1-C2-C3-O4 120°; C2-C3-O4-C5 -179°; C3-O4-C5-C6 -83°; O4-C5-C6-C7 125°; C6-C7-C8-C9 119°; hydrogen bond O14-H···O11 1.86 Å | 0.2 |
| 3 | C1-C2-C3-O4 -3°; C2-C3-O4-C5 -88°; C3-O4-C5-C6 -71°; O4-C5-C6-C7 116°; C6-C7-C8-C9 121°; hydrogen bond O14-H···O4 1.88 Å | 7.0 |
| 4 | C1-C2-C3-O4 18°; C2-C3-O4-C5 69°; C3-O4-C5-C6 97°; O4-C5-C6-C7 7°; C6-C7-C8-C9 114°; hydrogen bond O14-H···O11 1.88 Å | 8.9 |
| 5 | C1-C2-C3-O4 -4°; C2-C3-O4-C5 -89°; C3-O4-C5-C6 172°; O4-C5-C6-C7 117°; C6-C7-C8-C9 -115°; hydrogen bond O14-H···O4 1.89 Å | 12.6 |

**C=C[C@@H](OC/C=C\CC(C)=O)C(=O)O**

| conformer | shape | ΔE (kJ/mol) |
| --- | --- | --- |
| 1 | C1-C2-C3-O4 1°; C2-C3-O4-C5 -164°; C3-O4-C5-C6 178°; O4-C5-C6-C7 110°; C6-C7-C8-C9 -86°; hydrogen bond O14-H···O11 2.04 Å; hydrogen bond O14-H···O4 2.13 Å | 0.0 |
| 2 | C1-C2-C3-O4 -2°; C2-C3-O4-C5 -166°; C3-O4-C5-C6 -177°; O4-C5-C6-C7 74°; C6-C7-C8-C9 78° | 2.7 |
| 3 | C1-C2-C3-O4 2°; C2-C3-O4-C5 -155°; C3-O4-C5-C6 -65°; O4-C5-C6-C7 -65°; C6-C7-C8-C9 128° | 5.1 |
| 4 | C1-C2-C3-O4 118°; C2-C3-O4-C5 -70°; C3-O4-C5-C6 -171°; O4-C5-C6-C7 -53°; C6-C7-C8-C9 89°; hydrogen bond O14-H···O11 2.29 Å; hydrogen bond O14-H···O4 1.95 Å | 6.1 |
| 5 | C1-C2-C3-O4 -12°; C2-C3-O4-C5 -77°; C3-O4-C5-C6 -155°; O4-C5-C6-C7 37°; C6-C7-C8-C9 50°; hydrogen bond O14-H···O4 1.89 Å | 6.8 |

**CO/C(C)=N/CC(F)F**

| conformer | shape | ΔE (kJ/mol) |
| --- | --- | --- |
| 1 | C1-O2-C3-C4 -180°; C3-N5-C6-C7 -105°; N5-C6-C7-F8 69° | 0.0 |
| 2 | C1-O2-C3-C4 179°; C3-N5-C6-C7 -169°; N5-C6-C7-F8 -172° | 1.8 |
| 3 | C1-O2-C3-C4 -179°; C3-N5-C6-C7 102°; N5-C6-C7-F8 -62° | 7.7 |